**Computed isomers of C10H11NO2 (isolated molecules, 298.15 K, machine-learned potential, ±0.01 eV)**

isomer: relative enthalpy (eV)
- COC(=O)C#C[C@H]1CC[C@@H](C#N)C1: 0.030
- COC(=O)C#C[C@H]1CC[C@H](C#N)C1: 0.000